# Enthalpies of isomers of C10H15NO2, calculated (isolated molecules, 298.15 K, ±1 kJ/mol)

isomer,ΔH relative to the lowest isomer listed (kJ/mol)
C=C[C@H](N/C=C\C(=C)C)OC(C)=O,5.8
C=C[C@H](N/C=C/C(=C)C)OC(C)=O,0.0